Reaction enthalpies from bond strengths, calculated (gas phase, 298.15 K, bond dissociation enthalpies in kcal/mol, from a machine-learned potential, ±0.6 kcal/mol):

Cc1ccc(-c2cc(C(C)C)n[nH]2)cc1 + chloromethane (CCl) -> ethane (CC) + CC(C)c1cc(-c2ccc(Cl)cc2)[nH]n1
Broken: C-C in Cc1ccc(-c2cc(C(C)C)n[nH]2)cc1 103.7, C-Cl in chloromethane (CCl) 83.6
Formed: C-C in ethane (CC) 90.0, C-Cl in CC(C)c1cc(-c2ccc(Cl)cc2)[nH]n1 97.0
ΔH = 187.3 - 187.0 = 0.3 kcal/mol